Bond dissociation enthalpies, computed (gas phase, 298.15 K, some bonds left out, ±0.5 kcal/mol):

O=C1OCCC1[SiH3]:

bond  radicals formed           bond dissociation enthalpy (kcal/mol)
C-H   O=C1O[CH]CC1[SiH3] + [H]  96.8
C-H   O=C1OC[CH]C1[SiH3] + [H]  96.8
Si-H  O=C1OCCC1[SiH2] + [H]     92.5
C-H   O=C1OCC[C]1[SiH3] + [H]   92.0
C-Si  O=C1[CH]CCO1 + [SiH3]     80.6

CS(=O)(=O)C(NC(=O)c1ccccc1)[N+](=O)[O-]:

bond  radicals formed                                    bond dissociation enthalpy (kcal/mol)
C-H   CS(=O)(=O)C(NC(=O)c1c[c]ccc1)[N+](=O)[O-] + [H]    113.2
C-H   CS(=O)(=O)C(NC(=O)c1cc[c]cc1)[N+](=O)[O-] + [H]    113.1
C-H   CS(=O)(=O)C(NC(=O)c1[c]cccc1)[N+](=O)[O-] + [H]    111.7
N-H   CS(=O)(=O)C([N]C(=O)c1ccccc1)[N+](=O)[O-] + [H]    108.6
C-C   CS(=O)(=O)C(N[C]=O)[N+](=O)[O-] + [c]1ccccc1       105.2
C-H   [CH2]S(=O)(=O)C(NC(=O)c1ccccc1)[N+](=O)[O-] + [H]  104.4
C-N   CS(=O)(=O)[CH][N+](=O)[O-] + [NH]C(=O)c1ccccc1     98.3
C-N   CS(=O)(=O)C([NH])[N+](=O)[O-] + O=[C]c1ccccc1      96.7
C-H   CS(=O)(=O)[C](NC(=O)c1ccccc1)[N+](=O)[O-] + [H]    94.9
C-S   [CH3] + O=C(NC([N+](=O)[O-])[S](=O)=O)c1ccccc1     73.4
C-S   C[S](=O)=O + O=C(N[CH][N+](=O)[O-])c1ccccc1        51.5
C-N   CS(=O)(=O)[CH]NC(=O)c1ccccc1 + O=[N+][O-]          46.0

CC(C)(C)c1cnoc1:

bond  radicals formed            bond dissociation enthalpy (kcal/mol)
C-H   CC(C)(C)c1[c]onc1 + [H]    118.4
C-H   CC(C)(C)c1[c]noc1 + [H]    116.2
C-C   C[C](C)C + [c]1cnoc1       108.5
C-H   [CH2]C(C)(C)c1cnoc1 + [H]  102.9

N#CC(O)C(=O)OCCO:

bond  radicals formed              bond dissociation enthalpy (kcal/mol)
O-H   N#CC([O])C(=O)OCCO + [H]     112.8
O-H   N#CC(O)C(=O)OCC[O] + [H]     107.5
C-O   N#CC(O)[C]=O + [O]CCO        103.2
C-H   N#CC(O)C(=O)O[CH]CO + [H]    101.0
C-C   [C]#N + O=C([CH]O)OCCO       98.5
C-O   N#CC(O)C([O])=O + [CH2]CO    96.3
C-O   [CH2]COC(=O)C(O)C#N + [OH]   95.5
C-H   N#CC(O)C(=O)OC[CH]O + [H]    92.3
C-C   [CH2]OC(=O)C(O)C#N + [CH2]O  88.8
C-O   N#C[CH]C(=O)OCCO + [OH]      82.6
C-H   N#C[C](O)C(=O)OCCO + [H]     79.7
C-C   N#C[CH]O + O=[C]OCCO         78.2

COC1CCC(=O)N1:

bond  radicals formed          bond dissociation enthalpy (kcal/mol)
N-H   COC1CCC(=O)[N]1 + [H]    110.8
C-H   COC1[CH]CC(=O)N1 + [H]   99.3
C-H   [CH2]OC1CCC(=O)N1 + [H]  96.6
C-H   COC1C[CH]C(=O)N1 + [H]   96.2
C-H   CO[C]1CCC(=O)N1 + [H]    95.0
C-O   C[O] + O=C1CC[CH]N1      85.4
C-O   [CH3] + [O]C1CCC(=O)N1   85.0

CC(C)(C)COC(=O)C(O)O:

bond  radicals formed                 bond dissociation enthalpy (kcal/mol)
O-H   CC(C)(C)COC(=O)C([O])O + [H]    106.7
C-H   [CH2]C(C)(C)COC(=O)C(O)O + [H]  102.8
C-O   CC(C)(C)C[O] + O=[C]C(O)O       101.3
C-H   CC(C)(C)[CH]OC(=O)C(O)O + [H]   99.4
C-C   CC(C)(C)CO[C]=O + O[CH]O        90.6
C-C   C[C](C)C + [CH2]OC(=O)C(O)O     88.7
C-C   [CH3] + C[C](C)COC(=O)C(O)O     88.2
C-O   CC(C)(C)COC(=O)[CH]O + [OH]     85.1
C-H   CC(C)(C)COC(=O)[C](O)O + [H]    84.6

CSc1cccc(NC(=O)CCN)c1:

bond  radicals formed                   bond dissociation enthalpy (kcal/mol)
C-H   CSc1cc[c]c(NC(=O)CCN)c1 + [H]     113.9
C-H   CSc1[c]ccc(NC(=O)CCN)c1 + [H]     113.7
C-N   CSc1c[c]ccc1 + [NH]C(=O)CCN       112.7
C-H   CSc1c[c]cc(NC(=O)CCN)c1 + [H]     112.5
C-H   CSc1[c]c(NC(=O)CCN)ccc1 + [H]     111.9
N-H   CSc1cccc(NC(=O)CC[NH])c1 + [H]    100.7
N-H   CSc1cccc([N]C(=O)CCN)c1 + [H]     98.7
C-H   CSc1cccc(NC(=O)[CH]CN)c1 + [H]    95.7
C-H   [CH2]Sc1cccc(NC(=O)CCN)c1 + [H]   94.3
C-H   CSc1cccc(NC(=O)C[CH]N)c1 + [H]    92.6
C-C   CSc1cccc(N[C]=O)c1 + [CH2]CN      91.2
C-N   [CH2]CC(=O)Nc1cccc(SC)c1 + [NH2]  88.6
C-S   C[S] + NCCC(=O)Nc1c[c]ccc1        86.9
C-N   CSc1cccc([NH])c1 + NCC[C]=O       86.2
C-C   [CH2]C(=O)Nc1cccc(SC)c1 + [CH2]N  81.8
C-S   [CH3] + NCCC(=O)Nc1cccc([S])c1    67.5

COCNOC(C)=O:

bond  radicals formed        bond dissociation enthalpy (kcal/mol)
C-H   [CH2]C(=O)ONCOC + [H]  98.8
C-H   [CH2]OCNOC(C)=O + [H]  97.4
C-C   COCNO[C]=O + [CH3]     95.2
N-H   COC[N]OC(C)=O + [H]    91.7
C-O   C[O] + [CH2]NOC(C)=O   85.9
C-O   [CH3] + CC(=O)ONC[O]   84.7
C-N   [CH2]OC + CC(=O)O[NH]  76.1
C-O   COCN[O] + C[C]=O       70.4
N-O   COC[NH] + CC([O])=O    57.9